Electron affinities of radicals (calculated, gas phase, 298.15 K, from a machine-learned potential, ±0.5 kcal/mol)

radical: anion; electron affinity (kcal/mol)
[CH2]C(=O)CC(C)S: [CH2-]C(=O)CC(C)S; 48.2
CC(=O)[CH]C(C)S: CC(=O)[CH-]C(C)S; 48.3
CC(=O)CC(C)[S]: CC(=O)CC(C)[S-]; 55.5
O=C([CH]CF)SCO: O=C([CH-]CF)SCO; 64.3
[CH2]C(=O)CC(C)(C)C=O: [CH2-]C(=O)CC(C)(C)C=O; 52.7
CC(=O)[CH]C(C)(C)C=O: CC(=O)[CH-]C(C)(C)C=O; 51.9
[S]Cc1cccs1: [S-]Cc1cccs1; 54.3
[NH]NC1CCCCC1N: [NH-]NC1CCCCC1N; 7.1
N[N]C1CCCCC1N: N[N-]C1CCCCC1N; 7.1
[NH]C1CCCCC1NN: [NH-]C1CCCCC1NN; 27.5
C[N]Nc1nnon1: C[N-]Nc1nnon1; 26.3
CN[N]c1nnon1: CN[N-]c1nnon1; 43.2
CP(C)C[CH]C=O: CP(C)C[CH-]C=O; 45.0